Binding of pairs of molecules (calculated, isolated molecules, best geometry found, against the relaxed molecules far apart, ±0.4 kJ/mol)

| pair | interaction energy (kJ/mol) |
| --- | --- |
| ClN1CCCO1 with chloroform, ClC(Cl)Cl | -23.6 |
| CCCCN=O with methyl formate, COC=O | -18.2 |
| C[C@@H]1O[C@@H]1CN with dimethyl sulfide, CSC | -20.2 |